# Computed tautomeric equilibria (isolated molecules, 298.15 K, ±0.016 eV)

| tautomer A | tautomer B | ΔH (A to B) (eV) | ΔG (A to B) (eV) |
| --- | --- | --- | --- |
| OC1=C(C2CCC2)CN1 | O=C1NCC1C1CCC1 | -1.362 | -1.353 |
| OC1=NCC1C1CCC1 | O=C1NCC1C1CCC1 | -0.694 | -0.708 |
| C=C(O)N=CNC | CN=CNC(C)=O | -0.892 | -0.913 |
| CNC=NC(C)=O | CN=CNC(C)=O | -0.104 | -0.090 |
| CN=CN=C(C)O | CN=CNC(C)=O | -0.296 | -0.345 |
| N#CCC=C(O)CC=S | N#CCCC(=O)C=CS | -0.720 | -0.709 |
| N#CCCC(=O)CC=S | N#CCCC(=O)C=CS | -0.311 | -0.281 |
| N#CCC=C(O)C=CS | N#CCCC(=O)C=CS | -0.557 | -0.520 |
| N#CCCC(O)=CC=S | N#CCCC(=O)C=CS | -0.067 | -0.102 |
| CC(=CO)CCF | CC(C=O)CCF | -0.354 | -0.347 |
| CSC(O)=CC=O | CSC(=O)CC=O | -0.119 | -0.188 |
| CSC(=O)C=CO | CSC(=O)CC=O | 0.151 | 0.090 |
| C=CC(N)OC(=C)O | C=CC(N)OC(C)=O | -1.235 | -1.264 |
| CC=C1C=CC(F)=N1 | C=Cc1ccc(F)[nH]1 | 0.020 | 0.015 |
| OCCOC(O)=NCF | O=C(NCF)OCCO | -0.788 | -0.775 |
| CN(C)CCC=S | CN(C)CC=CS | -0.124 | -0.098 |
| BC=[N+]([O-])O | BC[N+](=O)[O-] | -0.218 | -0.248 |
| [O-][N+](O)=C1C=NC=N1 | O=[N+]([O-])c1c[nH]cn1 | -0.765 | -0.779 |
| O=[N+]([O-])c1cnc[nH]1 | O=[N+]([O-])c1c[nH]cn1 | -0.001 | -0.008 |
| O=[N+]([O-])C1C=NC=N1 | O=[N+]([O-])c1c[nH]cn1 | -0.939 | -0.922 |
| C=C(O)NCC(=N)OC | COC(=N)CNC(C)=O | -1.046 | -1.078 |
| COC(=N)CN=C(C)O | COC(=N)CNC(C)=O | -0.496 | -0.508 |